Distorted molecules, calculated positions (Å) and forces (eV/Å, ±0.009). Atoms in the order of the SMILES, hydrogens last

## N#Cc1ccc(-c2cccc(/C=C/C=O)c2)cc1

Energy above the relaxed shape: 0.362 eV

{"atoms": ["N", "C", "C", "C", "C", "C", "C", "C", "C", "C", "C", "C", "C", "C", "O", "C", "C", "C", "H", "H", "H", "H", "H", "H", "H", "H", "H", "H", "H"],
 "positions": [[-5.043, 2.523, 4.158], [-4.257, 2.033, 3.447], [-3.315, 1.415, 2.501], [-2.008, 1.18, 2.893], [-1.155, 0.571, 2.033], [-1.536, 0.195, 0.748], [-0.571, -0.406, -0.199], [-1.013, -1.483, -1.048], [-0.138, -2.1, -1.905], [1.208, -1.651, -1.946], [1.643, -0.577, -1.161], [3.069, -0.093, -1.158], [4.053, -0.495, -1.941], [5.353, 0.092, -1.841], [6.302, -0.246, -2.488], [0.745, 0.028, -0.24], [-2.844, 0.448, 0.354], [-3.725, 1.06, 1.218], [-1.707, 1.482, 3.867], [-0.107, 0.39, 2.348], [-2.017, -1.842, -0.964], [-0.433, -2.908, -2.511], [1.875, -2.117, -2.635], [3.207, 0.685, -0.467], [3.91, -1.303, -2.665], [5.433, 0.91, -1.067], [1.077, 0.825, 0.366], [-3.199, 0.171, -0.63], [-4.785, 1.217, 0.954]],
 "forces": [[0.757, -0.441, -0.566], [-0.117, -0.024, -0.327], [-0.935, 0.578, 0.626], [-0.779, 0.366, 0.445], [2.19, -0.538, -0.368], [0.15, 0.058, -0.335], [-0.683, -0.968, -0.312], [0.549, 1.126, 0.949], [1.656, 1.229, 0.608], [-0.967, 0.388, 0.168], [0.654, -0.096, 0.519], [-2.562, -0.686, -0.252], [-0.418, -1.234, -0.915], [0.21, 1.096, 1.182], [0.95, -0.252, -0.646], [-0.023, -1.387, -1.583], [-0.272, -0.118, -0.302], [-1.394, 0.115, 0.391], [0.303, 0.088, 0.591], [-0.844, 0.069, -0.209], [-0.406, -0.012, 0.064], [-0.346, -0.802, -0.603], [0.417, -0.251, -0.265], [0.528, 1.001, 0.834], [0.152, 0.329, 0.184], [0.012, -0.379, -0.435], [0.279, 0.764, 0.607], [0.156, 0.021, -0.023], [0.78, -0.036, -0.022]]}

## C#CCC(=O)C(=O)CC(F)F

Energy above the relaxed shape: 6.503 eV

{"atoms": ["C", "C", "C", "C", "O", "C", "O", "C", "C", "F", "F", "H", "H", "H", "H", "H", "H"],
 "positions": [[4.224, -0.736, -0.608], [3.184, -0.358, -0.963], [1.758, -0.051, -1.116], [0.811, -0.027, 0.023], [1.256, -0.514, 1.128], [-0.588, 0.312, -0.16], [-0.858, 0.8, -0.976], [-1.567, 0.345, 0.938], [-3.063, 0.301, 0.746], [-3.439, -0.716, -0.03], [-3.791, 0.267, 1.737], [5.232, -1.123, -0.567], [1.228, -0.627, -1.87], [1.607, 1.091, -1.43], [-1.434, -0.842, 1.471], [-1.213, 0.782, 1.812], [-3.262, 1.228, 0.051]],
 "forces": [[5.489, -1.926, 0.714], [-6.015, 1.284, -0.432], [-0.84, 3.858, -1.677], [5.674, -5.443, 6.196], [-2.073, 2.037, -2.767], [7.356, -14.444, 29.591], [-10.277, 18.608, -34.561], [-0.35, -8.141, 4.914], [3.108, 4.295, -7.493], [0.272, -1.726, -0.991], [-2.594, 0.211, 5.452], [-0.612, 0.349, 0.305], [0.372, -0.034, -0.545], [0.646, -2.151, -0.215], [-0.184, 2.668, -1.25], [0.361, 1.664, 1.346], [-0.334, -1.112, 1.415]]}

## C[Si](C)(C)[C@@H]1CC[C@@H]1S

Energy above the relaxed shape: 10.771 eV

{"atoms": ["C", "Si", "C", "C", "C", "C", "C", "C", "S", "H", "H", "H", "H", "H", "H", "H", "H", "H", "H", "H", "H", "H", "H", "H", "H"],
 "positions": [[1.213, -1.349, -0.144], [0.936, 0.086, -0.64], [0.597, 0.262, -2.524], [2.086, 1.383, -0.141], [-0.574, 0.718, 0.463], [-0.457, 0.844, 2.026], [-1.404, -0.679, 1.874], [-1.901, -0.034, 0.398], [-2.462, -1.348, -0.58], [1.362, -1.829, 1.144], [2.172, -1.928, -0.66], [0.409, -2.379, -0.34], [0.091, 1.118, -2.791], [-0.419, -0.548, -2.759], [1.349, -0.043, -2.919], [2.32, 1.301, 0.939], [2.956, 0.903, -0.732], [1.94, 2.404, -0.397], [-0.935, 1.87, 0.024], [-0.969, 1.58, 2.349], [0.515, 0.454, 2.158], [-0.937, -1.364, 1.847], [-2.13, -0.65, 2.765], [-2.819, 0.573, 0.689], [-2.893, -0.425, -1.66]],
 "forces": [[3.586, -18.984, 5.692], [-6.103, 12.406, -2.833], [-11.384, -1.427, 6.465], [2.862, -1.852, 0.059], [-1.885, 4.291, -3.341], [1.553, -9.693, -5.995], [-12.251, 19.707, 2.159], [-0.41, -0.58, 5.398], [-0.798, 1.203, -3.247], [-0.166, 2.284, -3.673], [-1.937, 1.608, 1.224], [1.776, 3.597, 0.007], [-0.091, 2.29, -0.688], [3.232, 1.787, 0.688], [8.702, -3.17, -5.735], [0.062, 0.041, -0.595], [-0.253, 1.424, 0.975], [-0.236, 0.56, -0.506], [1.591, -2.613, 0.625], [-2.799, 4.883, 3.062], [1.158, 0.904, 1.813], [11.204, -15.847, -0.87], [0.66, -0.528, -1.696], [1.344, -0.36, -0.506], [0.584, -1.93, 1.519]]}